## Bond dissociation enthalpies (computed, gas phase, 298.15 K, from a machine-learned potential, ±0.02 eV)

### O=C(O)C1COC1=O

bond: radicals formed; bond dissociation enthalpy (eV)
- O-H: [O]C(=O)C1COC1=O + hydrogen atom, [H]; 4.846
- C-O: O=[C]C1COC1=O + hydroxyl radical, [OH]; 4.788
- C-H: O=C(O)C1[CH]OC1=O + hydrogen atom, [H]; 4.460
- C-H: O=C(O)[C]1COC1=O + hydrogen atom, [H]; 4.251
- C-C: O=[C]O + O=C1[CH]CO1; 3.879

### O=C(O)CC1COC1=O

- O-H: [O]C(=O)CC1COC1=O + hydrogen atom, [H]; 4.820
- C-O: O=[C]CC1COC1=O + hydroxyl radical, [OH]; 4.779
- C-H: O=C(O)CC1[CH]OC1=O + hydrogen atom, [H]; 4.413
- C-H: O=C(O)C[C]1COC1=O + hydrogen atom, [H]; 4.229
- C-H: O=C(O)[CH]C1COC1=O + hydrogen atom, [H]; 4.143
- C-C: O=[C]O + [CH2]C1COC1=O; 4.022
- C-C: [CH2]C(=O)O + O=C1[CH]CO1; 3.742

### O=C1OCC1C1CCC1

- C-H: O=C1O[CH]C1C1CCC1 + hydrogen atom, [H]; 4.408
- C-H: O=C1OCC1C1[CH]CC1 + hydrogen atom, [H]; 4.355
- C-H: O=C1OCC1C1C[CH]C1 + hydrogen atom, [H]; 4.353
- C-H: O=C1OCC1[C]1CCC1 + hydrogen atom, [H]; 4.253
- C-H: O=C1OC[C]1C1CCC1 + hydrogen atom, [H]; 4.155
- C-C: O=C1[CH]CO1 + [CH]1CCC1; 3.970